## Computed geometry and vibrations (isolated molecules, Å, at the energy minimum)

### C#C[C@H]1S[C@H](NC)C[C@@H](N(C)C/C=N\O)S1, C10H17N3OS2

33
C10H17N3OS2
C 3.54 -1.77 -0.53
N -1.19 3.02 -0.95
C -0.68 3.06 0.22
S 2.05 -0.20 1.01
C -0.88 -1.64 -2.95
H -1.25 -0.13 -1.62
H -0.98 -0.96 -3.80
C -0.17 0.77 3.11
N -0.58 -0.88 -1.76
S 1.03 -2.65 -0.50
H -0.15 1.57 3.84
H 1.97 -0.64 -1.34
H 0.12 3.78 0.32
H -1.14 0.26 3.19
H 5.66 -2.59 -0.60
H -0.06 -2.32 -3.16
C -0.51 -1.68 -0.55
C -1.04 2.24 1.42
H -1.80 -2.23 -2.87
H 0.62 0.07 3.34
C -0.67 -0.80 0.68
O -2.19 2.03 -1.06
C 0.33 0.36 0.75
H -1.28 -2.46 -0.52
H -2.52 2.20 -1.94
H 0.32 0.89 -0.21
H -1.99 1.71 1.25
H -0.58 -1.42 1.57
H -1.19 2.92 2.26
C 2.19 -1.26 -0.47
N 0.05 1.35 1.79
H -1.68 -0.37 0.66
C 4.67 -2.21 -0.56

Vibrational wavenumbers, cm⁻¹: 33, 51, 69, 70, 98, 108, 114, 132, 171, 185, 209, 240, 246, 261, 281, 292, 305, 317, 365, 402, 422, 432, 448, 457, 466, 502, 581, 635, 645, 657, 664, 670, 690, 747, 787, 817, 862, 902, 908, 938, 971, 991, 1013, 1047, 1060, 1085, 1113, 1147, 1159, 1167, 1173, 1179, 1195, 1229, 1240, 1252, 1289, 1298, 1324, 1327, 1336, 1361, 1378, 1406, 1411, 1456, 1458, 1467, 1494, 1501, 1505, 1510, 1522, 1533, 1714, 2177, 2957, 2972, 2975, 3012, 3020, 3065, 3072, 3084, 3087, 3088, 3109, 3133, 3134, 3183, 3464, 3506, 3835
Zero-point energy: 708.0 kJ/mol
Entropy at 298.15 K (vibrations below 60 cm^-1 counted as 60): 566.8 J/(mol K)
Rotational constants (GHz): 0.585, 0.326, 0.259

### C#C[C@H]1S[C@H](Oc2ccnc(C=O)c2C)SC[C@H]1C#N, C14H12N2O2S2

32
C14H12N2O2S2
C 0.91 -3.13 4.26
C 2.27 -1.99 1.22
C 1.03 -1.63 2.07
S 1.00 0.10 2.61
C 3.52 -1.78 1.96
H 2.20 -3.06 1.00
C -2.54 -0.32 -0.84
C -0.57 3.21 -2.16
H 1.05 1.97 1.22
H 0.87 -3.73 5.13
N -1.69 2.86 -2.77
N 4.52 -1.64 2.51
H -0.09 4.12 -2.52
H -2.02 -0.77 -0.01
H -3.56 -0.09 -0.54
C -3.54 1.44 -3.11
H -2.62 -1.04 -1.66
C -0.64 1.34 -0.68
C 0.00 2.49 -1.12
H 0.15 -1.80 1.44
H 1.35 -1.48 -0.66
C -1.83 0.92 -1.30
C -2.29 1.74 -2.34
O -0.20 0.56 0.35
C 1.01 0.90 1.00
C 2.27 -1.25 -0.12
O -4.26 0.49 -2.94
H 0.93 2.84 -0.69
S 2.47 0.54 0.00
H 3.12 -1.58 -0.73
H -3.75 2.20 -3.87
C 0.95 -2.46 3.26

Vibrational wavenumbers, cm⁻¹: 18, 36, 44, 46, 70, 99, 104, 123, 133, 145, 154, 197, 216, 249, 251, 268, 280, 302, 331, 346, 376, 416, 449, 459, 460, 512, 534, 558, 595, 617, 642, 658, 663, 678, 704, 712, 731, 753, 757, 830, 842, 850, 865, 905, 928, 976, 1012, 1022, 1028, 1052, 1060, 1073, 1102, 1148, 1197, 1214, 1229, 1240, 1249, 1260, 1286, 1308, 1311, 1319, 1331, 1377, 1396, 1420, 1451, 1465, 1482, 1494, 1508, 1615, 1628, 1758, 2183, 2298, 2977, 3042, 3057, 3062, 3062, 3064, 3125, 3128, 3161, 3181, 3227, 3460
Zero-point energy: 609.8 kJ/mol
Entropy at 298.15 K (vibrations below 60 cm^-1 counted as 60): 602.6 J/(mol K)
Rotational constants (GHz): 0.621, 0.160, 0.143

### C#C[C@H]1S[C@H](Oc2ccnc(C=O)c2C)SC[C@@H]1C#N, C14H12N2O2S2

32
C14H12N2O2S2
C -1.40 2.60 -1.33
C -0.05 -2.57 -0.26
C -0.42 1.78 -2.19
S 1.31 1.98 -1.66
O -0.30 -4.87 1.39
H -0.68 0.72 -2.11
H -0.52 2.87 -5.75
C 0.37 -4.29 2.21
C 1.63 -0.29 2.27
C -2.75 2.50 -1.90
H -1.71 1.04 0.13
C 1.02 -0.74 1.10
H 0.72 -4.78 3.14
H -2.24 2.63 0.66
H 0.12 -1.87 -1.07
H 0.34 -3.54 -0.53
C 1.79 -1.19 3.31
C -0.48 2.56 -4.73
C 0.80 -2.87 2.13
C 1.17 1.40 0.04
S 0.05 2.39 1.05
C 0.59 -2.07 1.00
H -1.09 3.65 -1.35
O 0.82 0.04 -0.00
H 2.27 -0.87 4.23
N 1.40 -2.45 3.26
C -0.46 2.19 -3.59
N -3.83 2.39 -2.31
H -1.13 -2.70 -0.12
H 1.95 0.73 2.40
C -1.46 2.10 0.12
H 2.17 1.55 0.46

Vibrational wavenumbers, cm⁻¹: 17, 33, 42, 47, 61, 104, 113, 119, 133, 151, 161, 193, 199, 248, 252, 268, 283, 296, 333, 345, 387, 420, 449, 461, 468, 491, 511, 532, 548, 569, 596, 657, 667, 677, 702, 737, 756, 783, 787, 830, 841, 847, 870, 929, 951, 975, 1011, 1021, 1028, 1045, 1060, 1098, 1103, 1149, 1175, 1214, 1224, 1234, 1250, 1268, 1285, 1304, 1310, 1319, 1344, 1363, 1397, 1422, 1451, 1467, 1483, 1496, 1508, 1616, 1628, 1760, 2184, 2290, 2978, 3056, 3060, 3060, 3062, 3080, 3126, 3131, 3164, 3180, 3227, 3461
Zero-point energy: 609.7 kJ/mol
Entropy at 298.15 K (vibrations below 60 cm^-1 counted as 60): 604.2 J/(mol K)
Rotational constants (GHz): 0.520, 0.163, 0.151

### C#C[C@H]1S[C@@H](Oc2ccnc(C=O)c2C)SC[C@@H]1C#N, C14H12N2O2S2

32
C14H12N2O2S2
H 0.85 1.59 1.14
C 0.00 2.24 1.32
C -1.26 0.12 0.80
C 2.37 -3.25 -2.39
N 2.45 -4.37 -2.68
N -3.70 1.37 1.26
H 0.68 -1.33 -3.38
C 2.98 -0.17 -0.36
H 3.71 -2.12 -0.45
H 0.07 2.67 2.32
H 0.92 -0.19 -2.05
H -0.59 -2.41 0.84
H -3.81 3.70 1.89
H 3.36 2.04 -0.05
O -1.87 4.28 1.92
S 1.71 -2.39 0.66
C 3.18 1.01 -0.21
C -2.45 -0.58 0.67
H -2.49 -1.62 0.38
C -2.54 2.03 1.38
C -3.64 0.09 0.92
O -0.02 -0.43 0.61
H 0.03 3.08 0.63
C 0.92 -1.24 -2.32
C 0.07 -1.79 0.23
S -0.43 -2.09 -1.48
C -2.75 3.46 1.76
H 3.02 -1.31 -2.69
C -1.28 1.47 1.17
C 2.77 -1.60 -0.59
H -4.58 -0.43 0.83
C 2.30 -1.83 -2.05

Vibrational wavenumbers, cm⁻¹: 20, 42, 50, 57, 82, 99, 111, 119, 136, 154, 161, 198, 213, 249, 253, 271, 290, 303, 330, 342, 376, 423, 450, 468, 493, 512, 534, 553, 564, 596, 636, 658, 660, 672, 694, 711, 734, 755, 769, 830, 845, 850, 886, 910, 933, 975, 994, 1023, 1028, 1042, 1063, 1092, 1103, 1150, 1171, 1216, 1239, 1248, 1256, 1270, 1286, 1309, 1319, 1323, 1335, 1363, 1397, 1422, 1451, 1464, 1485, 1498, 1509, 1616, 1626, 1758, 2174, 2297, 2976, 3048, 3051, 3062, 3063, 3070, 3125, 3130, 3169, 3180, 3225, 3455
Zero-point energy: 610.4 kJ/mol
Entropy at 298.15 K (vibrations below 60 cm^-1 counted as 60): 598.9 J/(mol K)
Rotational constants (GHz): 0.615, 0.176, 0.153